Computed conformers (isolated molecules, atoms numbered as in the SMILES, hydrogens last, machine-learned potential, ±0.4 kJ/mol):

**C#CCC(=O)/C(C#CC)=C\C=C**

conformer: shape, relative energy (kJ/mol)
1: C2-C3-C4-O5 -117°; C3-C4-C6-C7 21°; C6-C10-C11-C12 -180°, 0.00
2: C2-C3-C4-O5 118°; C3-C4-C6-C7 -22°; C6-C10-C11-C12 180°, 0.03
3: C2-C3-C4-O5 117°; C3-C4-C6-C7 -20°; C6-C10-C11-C12 179°, 0.11
4: C2-C3-C4-O5 3°; C3-C4-C6-C7 -12°; C6-C10-C11-C12 180°, 0.79

**C#CCC(=O)/C(C#N)=C/C=C**

1: C2-C3-C4-O5 -113°; C3-C4-C6-C7 11°; C6-C9-C10-C11 -180°, 0.00
2: C2-C3-C4-O5 0°; C3-C4-C6-C7 0°; C6-C9-C10-C11 180°, 0.09
3: C2-C3-C4-O5 -115°; C3-C4-C6-C7 -180°; C6-C9-C10-C11 180°, 4.98
4: C2-C3-C4-O5 0°; C3-C4-C6-C7 180°; C6-C9-C10-C11 -180°, 11.24

18
C#CCC(=O)/C(C#N)=C/C=C conformer 1, 0.00 kJ/mol
C 1.7790 2.8003 -1.3444
C 2.0153 2.0333 -0.4467
C 2.2416 1.0960 0.6501
C 0.9167 0.5340 1.1414
O 0.4867 0.7886 2.2417
C 0.1474 -0.3394 0.1993
C 0.7714 -0.7934 -1.0055
N 1.2869 -1.1848 -1.9668
C -1.1177 -0.7025 0.5060
C -1.9629 -1.5368 -0.3131
C -3.2128 -1.8491 0.0578
H 1.5865 3.4748 -2.1412
H 2.7217 1.5899 1.4914
H 2.8791 0.2789 0.3055
H -1.5135 -0.3253 1.4419
H -1.5579 -1.9079 -1.2462
H -3.8414 -2.4730 -0.5593
H -3.6263 -1.4836 0.9880

18
C#CCC(=O)/C(C#N)=C/C=C conformer 2, 0.09 kJ/mol
C -1.7678 -3.9403 1.5888
C -1.1010 -2.9404 1.5300
C -0.2946 -1.7329 1.4605
C -0.5283 -0.9242 0.1968
O -1.3051 -1.2487 -0.6673
C 0.2757 0.3360 0.0670
C 1.1863 0.6948 1.1101
N 1.9184 0.9707 1.9654
C 0.1303 1.1128 -1.0290
C 0.8413 2.3433 -1.2759
C 0.6424 3.0563 -2.3938
H -2.3596 -4.8204 1.6325
H -0.4911 -1.0844 2.3184
H 0.7703 -1.9736 1.5163
H -0.5816 0.7669 -1.7698
H 1.5486 2.6808 -0.5287
H 1.1773 3.9760 -2.5750
H -0.0616 2.7276 -3.1463

18
C#CCC(=O)/C(C#N)=C/C=C conformer 3, 4.98 kJ/mol
C -2.4677 1.0272 1.6112
C -2.3111 0.5972 0.4973
C -2.1026 0.1000 -0.8594
C -0.8782 0.7172 -1.5301
O -0.9990 1.4219 -2.5049
C 0.4691 0.4125 -0.9782
C 1.5760 1.0315 -1.6484
N 2.4965 1.5107 -2.1619
C 0.6817 -0.4046 0.0781
C 1.9807 -0.7307 0.6198
C 2.1146 -1.5471 1.6741
H -2.6171 1.4116 2.5895
H -1.9995 -0.9868 -0.8450
H -2.9533 0.3516 -1.4887
H -0.1756 -0.8438 0.5722
H 2.8494 -0.2917 0.1464
H 1.2496 -1.9874 2.1518
H 3.0866 -1.7893 2.0761

18
C#CCC(=O)/C(C#N)=C/C=C conformer 4, 11.24 kJ/mol
C 4.0347 -1.8500 0.4761
C 2.9284 -1.4421 0.2365
C 1.5896 -0.9601 -0.0660
C 1.1390 0.1611 0.8638
O 1.8357 0.5927 1.7491
C -0.2254 0.7217 0.6389
C -0.6250 1.7696 1.5337
N -0.9933 2.6162 2.2321
C -1.0686 0.3015 -0.3315
C -2.3925 0.8323 -0.5646
C -3.1741 0.3647 -1.5476
H 5.0119 -2.2015 0.6954
H 0.8724 -1.7807 0.0055
H 1.5471 -0.5966 -1.0951
H -0.7434 -0.4923 -0.9921
H -2.7383 1.6262 0.0847
H -4.1618 0.7652 -1.7170
H -2.8365 -0.4280 -2.2018

**C#CCC(=O)/C(C=O)=C/C=C**

1: C2-C3-C4-O5 121°; C3-C4-C6-C7 172°; C4-C6-C7-O8 175°; C6-C9-C10-C11 -179°, 0.00
2: C2-C3-C4-O5 126°; C3-C4-C6-C7 -31°; C4-C6-C7-O8 -14°; C6-C9-C10-C11 180°, 1.26
3: C2-C3-C4-O5 126°; C3-C4-C6-C7 -15°; C4-C6-C7-O8 172°; C6-C9-C10-C11 -180°, 4.27
4: C2-C3-C4-O5 0°; C3-C4-C6-C7 177°; C4-C6-C7-O8 -179°; C6-C9-C10-C11 179°, 5.77

19
C#CCC(=O)/C(C=O)=C/C=C conformer 1, 0.00 kJ/mol
C -2.0380 -2.1976 -0.9185
C -2.1447 -1.0816 -0.4781
C -2.2600 0.2799 0.0351
C -1.2354 1.2431 -0.5674
O -1.6291 2.2206 -1.1709
C 0.2174 0.9918 -0.3860
C 1.1133 1.8789 -1.1754
O 2.3237 1.8850 -1.0993
C 0.6517 0.0188 0.4520
C 2.0187 -0.3363 0.7643
C 2.2711 -1.3447 1.6129
H -1.9503 -3.1809 -1.3094
H -3.2370 0.6932 -0.2053
H -2.1569 0.2774 1.1223
H 0.5874 2.5513 -1.8645
H -0.0948 -0.5867 0.9541
H 2.8155 0.2225 0.3007
H 3.2819 -1.6323 1.8606
H 1.4654 -1.9024 2.0732

19
C#CCC(=O)/C(C=O)=C/C=C conformer 2, 1.26 kJ/mol
C 1.9387 2.4294 1.2955
C 0.9286 1.9405 1.7340
C -0.2806 1.2999 2.2426
C -0.5360 -0.0290 1.5474
O -0.6840 -1.0436 2.1913
C -0.5381 -0.0657 0.0467
C -0.9707 1.1056 -0.7352
O -1.5613 2.0548 -0.2648
C -0.1531 -1.2229 -0.5392
C -0.0554 -1.5138 -1.9543
C 0.3469 -2.7183 -2.3834
H 2.8259 2.8768 0.9222
H -0.1940 1.0929 3.3069
H -1.1363 1.9519 2.0670
H -0.7522 1.0756 -1.8128
H 0.1082 -2.0357 0.1308
H -0.3136 -0.7537 -2.6776
H 0.4234 -2.9447 -3.4360
H 0.6036 -3.5000 -1.6811

19
C#CCC(=O)/C(C=O)=C/C=C conformer 3, 4.27 kJ/mol
C 0.0987 0.1929 -3.5054
C -0.8050 0.3338 -2.7215
C -1.8577 0.5117 -1.7271
C -1.2943 0.7998 -0.3363
O -1.6726 1.7818 0.2646
C -0.2773 -0.1341 0.2376
C -0.0791 -1.4673 -0.3757
O 0.8044 -2.2440 -0.0814
C 0.3941 0.3019 1.3323
C 1.4086 -0.3893 2.0928
C 1.9674 0.2066 3.1581
H 0.8872 0.0689 -4.2058
H -2.4809 -0.3849 -1.6826
H -2.5003 1.3504 -1.9849
H -0.8177 -1.7564 -1.1386
H 0.1231 1.2927 1.6834
H 1.7035 -1.3801 1.7865
H 1.6733 1.2046 3.4562
H 2.7244 -0.2888 3.7477

19
C#CCC(=O)/C(C=O)=C/C=C conformer 4, 5.77 kJ/mol
C -2.9072 0.7636 3.3179
C -2.0856 0.4195 2.5087
C -1.0835 -0.0097 1.5448
C -0.9954 0.9098 0.3273
O -1.7133 1.8805 0.2234
C -0.0037 0.5789 -0.7362
C -0.0221 1.4885 -1.9156
O 0.6989 1.3770 -2.8847
C 0.8372 -0.4762 -0.6067
C 1.8537 -0.9210 -1.5358
C 2.6151 -1.9863 -1.2428
H -3.6352 1.0722 4.0259
H -1.3055 -1.0219 1.2002
H -0.1037 -0.0529 2.0246
H -0.7613 2.2955 -1.8499
H 0.7648 -1.0759 0.2941
H 1.9807 -0.3771 -2.4576
H 2.4863 -2.5312 -0.3162
H 3.3799 -2.3333 -1.9213

**C#CCC(=O)/C(O)=C/C=C**

1: C2-C3-C4-O5 -112°; C3-C4-C6-O7 -180°; C4-C6-O7-H14 0°; C6-C8-C9-C10 180°; hydrogen bond O7-H···O5 2.00 Å, 0.00
2: C2-C3-C4-O5 0°; C3-C4-C6-O7 -180°; C4-C6-O7-H14 0°; C6-C8-C9-C10 180°; hydrogen bond O7-H···O5 1.99 Å, 2.51
3: C2-C3-C4-O5 -112°; C3-C4-C6-O7 180°; C4-C6-O7-H14 0°; C6-C8-C9-C10 0°; hydrogen bond O7-H···O5 1.97 Å, 8.13
4: C2-C3-C4-O5 -1°; C3-C4-C6-O7 180°; C4-C6-O7-H14 0°; C6-C8-C9-C10 0°; hydrogen bond O7-H···O5 1.96 Å, 10.53

18
C#CCC(=O)/C(O)=C/C=C conformer 1, 0.00 kJ/mol
C -2.5456 0.7220 -1.7174
C -1.3804 0.5140 -1.9385
C 0.0381 0.2789 -2.1936
C 0.9308 0.9966 -1.1935
O 1.6414 1.9229 -1.5430
C 0.9739 0.5777 0.2208
O 1.8100 1.3144 0.9833
C 0.2611 -0.4487 0.7274
C 0.3200 -0.8563 2.1123
C -0.4015 -1.8758 2.5998
H -3.5729 0.9071 -1.5244
H 0.3104 0.6537 -3.1779
H 0.2468 -0.7914 -2.1650
H 2.1989 1.9682 0.3819
H -0.4035 -0.9834 0.0640
H 0.9807 -0.2968 2.7609
H -0.3405 -2.1598 3.6393
H -1.0677 -2.4434 1.9637

18
C#CCC(=O)/C(O)=C/C=C conformer 2, 2.51 kJ/mol
C -3.6593 -1.9817 -1.4601
C -2.7548 -1.3643 -0.9613
C -1.6739 -0.6087 -0.3457
C -0.3146 -0.9162 -0.9479
O -0.1602 -1.7145 -1.8520
C 0.8841 -0.2228 -0.4219
O 2.0288 -0.5802 -1.0398
C 0.8658 0.6810 0.5783
C 2.0485 1.3438 1.0802
C 2.0130 2.2421 2.0743
H -4.4512 -2.5300 -1.9057
H -1.6314 -0.8175 0.7247
H -1.8596 0.4623 -0.4453
H 1.7667 -1.2367 -1.7046
H -0.0843 0.9245 1.0320
H 2.9897 1.0831 0.6149
H 2.9124 2.7219 2.4290
H 1.0803 2.5139 2.5507

18
C#CCC(=O)/C(O)=C/C=C conformer 3, 8.13 kJ/mol
C 0.5267 3.2905 -0.2509
C 1.1900 2.2864 -0.2948
C 1.9884 1.0643 -0.3292
C 1.5061 0.0274 0.6725
O 2.1878 -0.2664 1.6396
C 0.2155 -0.6693 0.4959
O -0.0467 -1.5598 1.4740
C -0.6170 -0.4432 -0.5422
C -1.8976 -1.0736 -0.8027
C -2.4978 -2.0162 -0.0579
H -0.0562 4.1768 -0.2114
H 3.0221 1.2846 -0.0709
H 1.9705 0.6381 -1.3331
H 0.7193 -1.5136 2.0697
H -0.2979 0.3110 -1.2460
H -2.4032 -0.7283 -1.6957
H -2.0510 -2.4038 0.8429
H -3.4591 -2.4050 -0.3600

18
C#CCC(=O)/C(O)=C/C=C conformer 4, 10.53 kJ/mol
C 0.6996 -0.3231 -4.3827
C 0.2770 -0.2808 -3.2569
C -0.2533 -0.2303 -1.9022
C 0.8201 -0.0012 -0.8534
O 1.9987 0.1046 -1.1345
C 0.4409 0.0978 0.5768
O 1.4972 0.2957 1.3888
C -0.8281 0.0048 1.0266
C -1.2893 0.0970 2.4002
C -0.5336 0.2888 3.4932
H 1.0806 -0.3592 -5.3727
H -0.7709 -1.1619 -1.6663
H -0.9948 0.5661 -1.8198
H 2.2678 0.3219 0.7965
H -1.5866 -0.1547 0.2747
H -2.3601 -0.0001 2.5299
H 0.5374 0.3926 3.4373
H -1.0026 0.3421 4.4646

**C#CCC(=O)/C(O)=C\C=C**

1: C2-C3-C4-O5 105°; C3-C4-C6-O7 -178°; C4-C6-O7-H14 0°; C6-C8-C9-C10 -176°; hydrogen bond O7-H···O5 1.93 Å, 0.00
2: C2-C3-C4-O5 0°; C3-C4-C6-O7 180°; C4-C6-O7-H14 0°; C6-C8-C9-C10 -180°; hydrogen bond O7-H···O5 1.92 Å, 2.88
3: C2-C3-C4-O5 114°; C3-C4-C6-O7 -19°; C4-C6-O7-H14 174°; C6-C8-C9-C10 -179°, 14.61

18
C#CCC(=O)/C(O)=C\C=C conformer 1, 0.00 kJ/mol
C 2.5896 -1.0346 -1.0060
C 1.4281 -0.9372 -1.3081
C 0.0217 -0.7881 -1.6709
C -0.4392 0.6516 -1.5392
O -0.6116 1.3202 -2.5445
C -0.7343 1.2987 -0.2363
O -1.1617 2.5753 -0.3902
C -0.6828 0.7944 1.0177
C -0.2319 -0.4930 1.4947
C -0.3441 -0.8364 2.7872
H 3.6143 -1.1234 -0.7428
H -0.1233 -1.0595 -2.7147
H -0.6001 -1.4388 -1.0559
H -1.1577 2.7366 -1.3467
H -1.0267 1.4796 1.7850
H 0.2408 -1.1883 0.8190
H 0.0056 -1.7937 3.1426
H -0.7867 -0.1634 3.5093

18
C#CCC(=O)/C(O)=C\C=C conformer 2, 2.88 kJ/mol
C -3.9967 -0.1337 0.8125
C -2.8046 -0.0961 0.6532
C -1.3587 -0.0494 0.4850
C -0.9368 -0.0334 -0.9708
O -1.7565 -0.0587 -1.8696
C 0.4985 0.0140 -1.3682
O 0.6460 0.0181 -2.7138
C 1.6170 0.0541 -0.6092
C 1.7822 0.0580 0.8267
C 2.9973 0.1094 1.3941
H -5.0500 -0.1671 0.9389
H -0.9529 0.8390 0.9723
H -0.8971 -0.9122 0.9683
H -0.2553 -0.0089 -3.0728
H 2.5386 0.0879 -1.1802
H 0.9212 0.0177 1.4746
H 3.1128 0.1100 2.4671
H 3.8949 0.1513 0.7921

18
C#CCC(=O)/C(O)=C\C=C conformer 3, 14.61 kJ/mol
C 3.3077 -1.0971 -0.4935
C 2.5691 -0.3274 -1.0524
C 1.6606 0.6238 -1.6864
C 0.4483 0.8945 -0.8023
O 0.2610 1.9892 -0.3205
C -0.4710 -0.2541 -0.5666
O -0.2969 -1.2331 -1.5054
C -1.3491 -0.3608 0.4501
C -1.5876 0.5969 1.5091
C -2.4860 0.3646 2.4768
H 3.9652 -1.7769 -0.0117
H 1.3277 0.2261 -2.6451
H 2.1559 1.5790 -1.8448
H -0.8287 -1.9960 -1.2663
H -1.9316 -1.2778 0.5007
H -1.0209 1.5150 1.4959
H -2.6543 1.0806 3.2667
H -3.0696 -0.5466 2.4957

**C#CC/C(C=O)=C/C=C**

1: C2-C3-C4-C5 -180°; C3-C4-C5-O6 0°; C4-C7-C8-C9 -180°, 0.00
2: C2-C3-C4-C5 -80°; C3-C4-C5-O6 -5°; C4-C7-C8-C9 180°, 8.54
3: C2-C3-C4-C5 -179°; C3-C4-C5-O6 -10°; C4-C7-C8-C9 -46°, 11.73
4: C2-C3-C4-C5 -180°; C3-C4-C5-O6 -180°; C4-C7-C8-C9 180°, 12.10
5: C2-C3-C4-C5 64°; C3-C4-C5-O6 -178°; C4-C7-C8-C9 -180°, 13.46

17
C#CC/C(C=O)=C/C=C conformer 1, 0.00 kJ/mol
C 0.8338 3.1404 -0.3454
C 1.1816 2.0946 0.1418
C 1.5921 0.8232 0.7253
C 0.6406 -0.3188 0.4659
C 1.0605 -1.5978 1.0579
O 2.0847 -1.7177 1.6991
C -0.4991 -0.1906 -0.2449
C -1.4732 -1.2245 -0.5454
C -2.5688 -0.9616 -1.2697
H 0.5424 4.0693 -0.7686
H 1.7174 0.9359 1.8037
H 2.5796 0.5481 0.3504
H 0.4042 -2.4651 0.8998
H -0.7283 0.7920 -0.6443
H -1.3172 -2.2295 -0.1796
H -2.7571 0.0324 -1.6528
H -3.2932 -1.7302 -1.4932

17
C#CC/C(C=O)=C/C=C conformer 2, 8.54 kJ/mol
C 1.1472 3.2718 -0.6342
C 1.3768 2.0892 -0.6249
C 1.6163 0.6452 -0.6174
C 0.5878 -0.0848 0.2096
C 0.7994 -0.0690 1.6669
O 1.7840 0.4187 2.1811
C -0.4642 -0.7046 -0.3659
C -1.5361 -1.4322 0.2885
C -2.5291 -1.9960 -0.4115
H 0.9519 4.3149 -0.6369
H 2.6083 0.4546 -0.2079
H 1.5937 0.2713 -1.6406
H 0.0207 -0.5301 2.2912
H -0.5350 -0.6646 -1.4489
H -1.5361 -1.5238 1.3654
H -3.3259 -2.5367 0.0761
H -2.5597 -1.9239 -1.4906

17
C#CC/C(C=O)=C/C=C conformer 3, 11.73 kJ/mol
C -0.8204 0.9592 3.2290
C -1.1668 0.4249 2.2059
C -1.5707 -0.2154 0.9600
C -0.5485 -0.1283 -0.1468
C -0.9736 -0.7611 -1.4097
O -1.9671 -1.4551 -1.4893
C 0.6266 0.5177 -0.0270
C 1.7006 0.5700 -1.0199
C 2.1707 -0.4820 -1.6976
H -0.5290 1.4223 4.1386
H -2.5096 0.2176 0.6100
H -1.7908 -1.2695 1.1384
H -0.3664 -0.5405 -2.2978
H 0.8082 1.0549 0.8982
H 2.1790 1.5338 -1.1515
H 2.9832 -0.3729 -2.4005
H 1.7746 -1.4758 -1.5399

17
C#CC/C(C=O)=C/C=C conformer 4, 12.10 kJ/mol
C 2.6096 1.8299 -0.6840
C 1.8819 0.9735 -1.1184
C 0.9958 -0.0612 -1.6356
C -0.1142 -0.4821 -0.6939
C -0.9798 -1.5369 -1.2644
O -1.9399 -2.0535 -0.7356
C -0.2769 0.0617 0.5300
C -1.2966 -0.2600 1.5094
C -1.3289 0.3687 2.6932
H 3.2571 2.5842 -0.3115
H 1.5941 -0.9380 -1.8982
H 0.5554 0.2895 -2.5730
H -0.6814 -1.8561 -2.2813
H 0.4316 0.8291 0.8253
H -2.0266 -1.0149 1.2632
H -0.5980 1.1269 2.9437
H -2.0832 0.1394 3.4310